**Computed bond lengths and angles (isolated molecules, atoms numbered as in the SMILES, hydrogens last)**

CCO[C@H]1CCC[C@H]1S(=O)(=O)Nc1ncsn1:

| bond | length (Å) |
| --- | --- |
| C1-C2 | 1.507 |
| C2-O3 | 1.424 |
| O3-C4 | 1.410 |
| C4-C5 | 1.523 |
| C5-C6 | 1.536 |
| C6-C7 | 1.549 |
| C7-C8 | 1.533 |
| C8-S9 | 1.765 |
| S9=O10 | 1.426 |
| S9=O11 | 1.427 |
| S9-N12 | 1.665 |
| N12-C13 | 1.382 |
| C13:N14 | 1.368 |
| N14:C15 | 1.307 |
| C15:S16 | 1.701 |
| S16:N17 | 1.646 |
| C8-C4 | 1.542 |
| N17:C13 | 1.312 |

| angle | value (degrees) |
| --- | --- |
| C1-C2-O3 | 107.5 |
| C2-O3-C4 | 114.6 |
| O3-C4-C5 | 107.6 |
| O3-C4-C8 | 111.8 |
| C5-C4-C8 | 99.8 |
| C4-C5-C6 | 103.8 |
| C5-C6-C7 | 105.6 |
| C6-C7-C8 | 104.4 |
| C7-C8-S9 | 114.5 |
| C7-C8-C4 | 104.6 |
| S9-C8-C4 | 114.8 |
| C8-S9-O10 | 107.9 |
| C8-S9-O11 | 112.0 |
| C8-S9-N12 | 101.7 |

C=C(C)CC#COC(C)=O:

| bond | length (Å) |
| --- | --- |
| C1=C2 | 1.333 |
| C2-C3 | 1.497 |
| C2-C4 | 1.511 |
| C4-C5 | 1.466 |
| C5#C6 | 1.200 |
| C6-O7 | 1.322 |
| O7-C8 | 1.391 |
| C8-C9 | 1.493 |
| C8=O10 | 1.190 |

| angle | value (degrees) |
| --- | --- |
| C1-C2-C3 | 123.1 |
| C1-C2-C4 | 120.8 |
| C3-C2-C4 | 116.1 |
| C2-C4-C5 | 111.7 |
| C4-C5-C6 | 176.1 |
| C5-C6-O7 | 178.0 |
| C6-O7-C8 | 115.5 |
| O7-C8-C9 | 109.3 |
| O7-C8-O10 | 122.6 |
| C9-C8-O10 | 128.1 |

CC(=O)C[C@H]1CCC=C[C@@H]1c1ccc(C)cc1:

| bond | length (Å) |
| --- | --- |
| C1-C2 | 1.508 |
| C2=O3 | 1.212 |
| C2-C4 | 1.514 |
| C4-C5 | 1.519 |
| C5-C6 | 1.525 |
| C6-C7 | 1.523 |
| C7-C8 | 1.500 |
| C8=C9 | 1.335 |
| C9-C10 | 1.509 |
| C10-C11 | 1.511 |
| C11:C12 | 1.392 |
| C12:C13 | 1.392 |
| C13:C14 | 1.392 |
| C14-C15 | 1.503 |
| C14:C16 | 1.396 |
| C16:C17 | 1.389 |
| C10-C5 | 1.538 |
| C17:C11 | 1.396 |

| angle | value (degrees) |
| --- | --- |
| C1-C2-O3 | 121.7 |
| C1-C2-C4 | 116.0 |
| O3-C2-C4 | 122.3 |
| C2-C4-C5 | 114.2 |
| C4-C5-C6 | 111.8 |
| C4-C5-C10 | 111.3 |
| C6-C5-C10 | 109.6 |
| C5-C6-C7 | 110.9 |
| C6-C7-C8 | 111.4 |
| C7-C8-C9 | 123.3 |
| C8-C9-C10 | 123.9 |
| C9-C10-C11 | 111.0 |
| C9-C10-C5 | 110.6 |
| C11-C10-C5 | 111.7 |

CC(C)[C@H]1COC(=O)C1:

| bond | length (Å) |
| --- | --- |
| C1-C2 | 1.523 |
| C2-C3 | 1.525 |
| C2-C4 | 1.523 |
| C4-C5 | 1.529 |
| C5-O6 | 1.435 |
| O6-C7 | 1.358 |
| C7=O8 | 1.195 |
| C7-C9 | 1.514 |
| C9-C4 | 1.524 |

| angle | value (degrees) |
| --- | --- |
| C1-C2-C3 | 110.6 |
| C1-C2-C4 | 111.0 |
| C3-C2-C4 | 110.9 |
| C2-C4-C5 | 113.8 |
| C2-C4-C9 | 115.7 |
| C5-C4-C9 | 100.9 |
| C4-C5-O6 | 106.1 |
| C5-O6-C7 | 110.2 |
| O6-C7-O8 | 122.3 |
| O6-C7-C9 | 109.2 |
| O8-C7-C9 | 128.5 |
| C7-C9-C4 | 103.7 |

CP(C)c1ccc(OCCO)nc1NN:

| bond | length (Å) |
| --- | --- |
| C1-P2 | 1.834 |
| P2-C3 | 1.836 |
| P2-C4 | 1.824 |
| C4:C5 | 1.393 |
| C5:C6 | 1.384 |
| C6:C7 | 1.393 |
| C7-O8 | 1.343 |
| O8-C9 | 1.437 |
| C9-C10 | 1.516 |
| C10-O11 | 1.411 |
| C7:N12 | 1.327 |
| N12:C13 | 1.343 |
| C13-N14 | 1.371 |
| N14-N15 | 1.405 |
| C13:C4 | 1.411 |

| angle | value (degrees) |
| --- | --- |
| C1-P2-C3 | 99.7 |
| C1-P2-C4 | 101.6 |
| C3-P2-C4 | 100.6 |
| P2-C4-C5 | 124.0 |
| P2-C4-C13 | 119.9 |
| C5-C4-C13 | 116.0 |
| C4-C5-C6 | 121.8 |
| C5-C6-C7 | 116.8 |
| C6-C7-O8 | 116.9 |
| C6-C7-N12 | 123.6 |
| O8-C7-N12 | 119.4 |
| C7-O8-C9 | 119.7 |
| O8-C9-C10 | 114.5 |
| C9-C10-O11 | 113.9 |